# Enthalpies of isomers, computed (isolated molecules, 298.15 K, machine-learned potential, ±0.7 kcal/mol)

## C18H23N3O

isomer	relative enthalpy (kcal/mol)
C=CCOc1cc(CNN)c(C)cc1NCc1ccccc1	49.0
CN(c1cccc(Nc2ccccc2)n1)[C@@H]1CCC[C@H]1CO	0.0

## C9H9NO2

isomer	relative enthalpy (kcal/mol)
CC(=O)O/C=C/C=C/C=C\C#N	7.3
N#CC/C=C/C=C/C=C/C(=O)O	0.0
CC#C/C=C/C=C/C=C/[N+](=O)[O-]	104.5
COC(=O)/C=C/C=C/C=C\C#N	9.3
N#C/C=C/C=C/C=C/CC(=O)O	0.6